**Electron affinities of radicals, calculated (isolated molecules, 298.15 K, ±0.5 kcal/mol)**

radical: anion, electron affinity (kcal/mol)
- [O]C(=O)c1cc(C=O)n[nH]1: O=Cc1cc(C(=O)[O-])[nH]n1, 101.5
- O=CC1=N[N]C(C(=O)O)=C1: O=Cc1cc(C(=O)O)[n-]n1, 98.6
- [CH2]C(=O)Oc1ccncc1O: [CH2-]C(=O)Oc1ccncc1O, 66.7
- CC(=O)Oc1ccncc1[O]: CC(=O)Oc1ccncc1[O-], 67.1